Calculated conformers (gas phase, atoms numbered as in the SMILES, hydrogens last, ±0.004 eV):

**CO/C=C\C(C)(C)C**

conformer: shape, energy above the lowest (eV)
1: C1-O2-C3-C4 -175°; C3-C4-C5-C6 -61°, 0.000
2: C1-O2-C3-C4 -170°; C3-C4-C5-C6 7°, 0.040
3: C1-O2-C3-C4 -166°; C3-C4-C5-C6 -3°, 0.042
4: C1-O2-C3-C4 -8°; C3-C4-C5-C6 -159°, 0.373

**CO/C=C/C(C)C**

1: C1-O2-C3-C4 0°; C3-C4-C5-C6 119°, 0.000
2: C1-O2-C3-C4 0°; C3-C4-C5-C6 -122°, 0.027
3: C1-O2-C3-C4 -167°; C3-C4-C5-C6 -120°, 0.099
4: C1-O2-C3-C4 164°; C3-C4-C5-C6 -1°, 0.119